## Calculated geometry (isolated molecules, Å, at the energy minimum)

### CN[C@H](O[C@H]1C[C@H](Br)CCN1)C(F)(F)F, C8H14BrF3N2O

Rotational constants (GHz): 0.855, 0.213, 0.187

29
C8H14BrF3N2O
C 0.756 0.910 1.587
C 1.440 0.068 2.652
H -2.679 0.633 -0.898
O -0.125 0.955 -0.592
H -2.866 1.068 -2.601
H 0.117 -2.924 1.521
F 1.159 2.264 -2.602
H 1.454 0.586 3.606
F -0.111 1.380 -4.097
H -0.992 -0.959 0.793
H 1.639 -2.212 1.009
Br 3.352 -0.125 2.225
H -0.186 -1.169 3.221
H -1.214 -1.215 -1.809
C 0.612 0.142 0.286
C -0.034 1.695 -2.807
H 1.386 -1.931 3.461
C -2.626 0.255 -1.923
N -0.053 -1.146 0.449
H 1.293 1.842 1.418
H 0.705 -0.155 -2.118
F -0.964 2.619 -2.555
H 1.604 -0.064 -0.132
H -0.249 1.158 1.942
C 0.654 -1.983 1.420
C -0.178 0.457 -1.923
N -1.325 -0.318 -2.259
C 0.807 -1.309 2.780
H -3.376 -0.520 -2.051

### CN[C@H](O[C@@H]1C[C@H](Br)CCN1)C(F)(F)F, C8H14BrF3N2O

Rotational constants (GHz): 0.925, 0.174, 0.167

29
C8H14BrF3N2O
N 2.304 0.665 1.926
H 1.303 -0.847 2.952
H -3.360 0.531 -0.388
H 2.081 -1.413 1.462
H -1.339 -2.589 -1.099
H -3.389 -1.494 -1.885
N -1.294 0.610 -0.161
H -0.202 -0.967 0.573
H -2.451 -0.175 -2.582
C 0.011 -0.977 -1.570
Br -1.141 -2.680 -3.545
H -2.641 -0.866 0.392
C -0.121 -0.237 -0.246
H 3.053 -1.022 2.889
F 2.567 2.888 0.349
O 1.048 0.534 -0.096
C 2.178 -0.732 2.313
C -2.487 -0.895 -1.762
F 0.437 3.135 0.137
C -2.512 -0.150 -0.424
C 1.387 2.643 0.932
C -1.255 -1.775 -1.818
H 0.886 -1.626 -1.551
C 1.196 1.149 1.178
H 3.157 0.815 1.403
F 1.349 3.326 2.074
H -1.193 1.359 -0.840
H 0.152 -0.240 -2.364
H 0.276 1.029 1.752